Reaction thermochemistry (calculated, gas phase, 298.15 K, ±3 kJ/mol)

reaction	reaction enthalpy (kJ/mol)
C#Cc1cc(C(F)(F)F)[nH]n1 + O[N+](=O)[O-] (nitric acid) ⇌ C#Cc1n[nH]c(C(F)(F)F)c1[N+](=O)[O-] + O (water)	-86.7
C#Cc1cc(C(F)(F)F)[nH]n1 + [H][H] (hydrogen) ⇌ C=Cc1cc(C(F)(F)F)[nH]n1	-183.7
C#Cc1cc(C(F)(F)F)[nH]n1 + ClCl (chlorine) ⇌ C#Cc1n[nH]c(C(F)(F)F)c1Cl + Cl (hydrogen chloride)	-101.0
C#Cc1cc(C(F)(F)F)[nH]n1 + C (methane) ⇌ C#Cc1cc(C)[nH]n1 + FC(F)F (fluoroform)	2.5
C#Cc1cc(CN)[nH]n1 + C (methane) ⇌ C#Cc1cc(C)[nH]n1 + CN (methylamine)	21.9
C#Cc1cc(CN)[nH]n1 + O[N+](=O)[O-] (nitric acid) ⇌ C#Cc1n[nH]c(CN)c1[N+](=O)[O-] + O (water)	-115.3
C#Cc1cc(CN)[nH]n1 + [H][H] (hydrogen) ⇌ C=Cc1cc(CN)[nH]n1	-180.6
C#Cc1cc(CN)[nH]n1 + ClCl (chlorine) ⇌ C#Cc1n[nH]c(CN)c1Cl + Cl (hydrogen chloride)	-110.4
C#Cc1cc(CN)[nH]n1 + ClCl (chlorine) ⇌ C#Cc1cc(C(N)Cl)[nH]n1 + Cl (hydrogen chloride)	-137.8
C#Cc1cc(CN)[nH]n1 + C (methane) ⇌ C#C (acetylene) + Cc1cc(CN)[nH]n1	25.2